Vibrations of C=CC[SiH2]CC1CC1, C7H14Si (computed, isolated molecules, harmonic)

Frequencies (harmonic, cm-1): 41, 59, 92, 97, 160, 204, 246, 336, 370, 400, 531, 592, 639, 652, 749, 772, 794, 806, 832, 857, 900, 922, 940, 950, 962, 988, 1019, 1045, 1070, 1075, 1093, 1143, 1193, 1205, 1219, 1224, 1233, 1250, 1328, 1406, 1435, 1451, 1466, 1475, 1516, 1684, 2222, 2222, 3017, 3025, 3064, 3082, 3137, 3141, 3144, 3146, 3150, 3227, 3236, 3240
Zero-point energy: 117.9 kcal/mol
Entropy at 298.15 K (vibrations below 60 cm^-1 counted as 60): 418.8 J/(mol K)
Rotational constants (GHz): 2.165, 1.139, 0.847